**Acidities (computed, isolated molecules, 298.15 K, machine-learned potential, ±0.5 kcal/mol)**

**COc1cc(=O)[nH]c(=O)[nH]1**

| ion formed | atom | deprotonation enthalpy (kcal/mol) |
| --- | --- | --- |
| COc1cc(=O)[nH]c(=O)[n-]1 | N | 330.0 |
| COc1cc(=O)[n-]c(=O)[nH]1 | N | 347.5 |

**O=C(O)CCCC(F)(F)F**

| ion formed | atom | deprotonation enthalpy (kcal/mol) |
| --- | --- | --- |
| O=C([O-])CCCC(F)(F)F | O | 338.2 |
| O=C(O)[CH-]CCC(F)(F)F | C | 360.3 |

**CSc1cc(OC(C)=O)no1**

| ion formed | atom | deprotonation enthalpy (kcal/mol) |
| --- | --- | --- |
| [CH2-]C(=O)Oc1cc(SC)on1 | C | 354.5 |

**O=[N+]([O-])Cc1ccc(F)cc1**

| ion formed | atom | deprotonation enthalpy (kcal/mol) |
| --- | --- | --- |
| O=[N+]([O-])[CH-]c1ccc(F)cc1 | C | 339.9 |

**O=[N+]([O-])c1ccc(C[SiH2]O)cc1**

| ion formed | atom | deprotonation enthalpy (kcal/mol) |
| --- | --- | --- |
| O=[N+]([O-])c1ccc(C[SiH2][O-])cc1 | O | 343.1 |

**COC(=O)c1ncccc1C(=O)O**

| ion formed | atom | deprotonation enthalpy (kcal/mol) |
| --- | --- | --- |
| COC(=O)c1ncccc1C(=O)[O-] | O | 329.9 |

**N#CCOCC1CO1**

| ion formed | atom | deprotonation enthalpy (kcal/mol) |
| --- | --- | --- |
| N#C[CH-]OCC1CO1 | C | 368.6 |

**CC(C)(C)C1CCN1**

| ion formed | atom | deprotonation enthalpy (kcal/mol) |
| --- | --- | --- |
| CC(C)(C)C1CC[N-]1 | N | 390.4 |